Enthalpies of isomers (calculated, gas phase, 298.15 K, machine-learned potential, ±1.2 kJ/mol)

C9H13FN2O:

isomer: relative enthalpy (kJ/mol)
CC(C)c1c(F)cc(/C=N\O)n1C: 6
CC(C)c1c(F)cc(/C=N/O)n1C: 0

C11H17NO4S:

C#CN1CO[C@@]2(S(C)(=O)=O)[C@@H](CC[C@H]2OC)C1: 31
C#CN1CO[C@@]2(S(C)(=O)=O)[C@@H](CC[C@@H]2OC)C1: 25
C#CN1CO[C@@]2(S(C)(=O)=O)[C@H](CC[C@@H]2OC)C1: 8
C#CN1CO[C@@]2(S(C)(=O)=O)[C@H](CC[C@H]2OC)C1: 0

C8H9N9O5S:

CS(=O)(=O)/C(=N/c1ncnc(CCO)n1)n1nnc([N+](=O)[O-])n1: 2
CS(=O)(=O)/C(=N\c1ncnc(CCO)n1)n1nnc([N+](=O)[O-])n1: 0

C14H28N2O2Si:

CN1[C@@H](OCC2CCC2)CC[C@@H]1[Si](C)(C)CC(N)=O: 17
CN1[C@@H](OCC2CCC2)CC[C@H]1[Si](C)(C)CC(N)=O: 0

C5H10N2O:

NC[C@@H]1C[N@]1[C@H]1CO1: 10
NC[C@@H]1C[N@]1[C@@H]1CO1: 4
NC[C@@H]1C[N@@]1[C@H]1CO1: 1
NC[C@@H]1C[N@@]1[C@@H]1CO1: 0

C9H17F2N3O3S2Si:

CC(C)(C(F)F)[Si@@](C)(CS(N)(=O)=O)[C@@H](O)c1nncs1: 1
CC(C)(C(F)F)[Si@@](C)(CS(N)(=O)=O)[C@H](O)c1nncs1: 0